**Reaction energies (calculated, isolated molecules, 298.15 K, ±3 kJ/mol)**

{"reaction": "CN1CCC2CCCC21 + ClCl (chlorine) ⇌ CN1CC(Cl)C2CCCC21 + Cl (hydrogen chloride)", "type": "chlorination of a saturated carbon", "delta_h_kj_per_mol": -130}
{"reaction": "CN1CCCCCC1 + ClCl (chlorine) ⇌ ClCN1CCCCCC1 + Cl (hydrogen chloride)", "type": "chlorination of a saturated carbon", "delta_h_kj_per_mol": -150}